Conformers of NC[C@@H]1C=COC1, computed (isolated molecules, atoms numbered as in the SMILES, hydrogens last, from a machine-learned potential, ±0.4 kJ/mol)

conformer: shape, energy above the lowest (kJ/mol)
1: H8-N1-C2-C3 -61°; N1-C2-C3-C4 61°, 0.00
2: H8-N1-C2-C3 -53°; N1-C2-C3-C4 57°, 0.24
3: H8-N1-C2-C3 -175°; N1-C2-C3-C4 175°, 1.73
4: H8-N1-C2-C3 -171°; N1-C2-C3-C4 -66°, 4.09
5: H8-N1-C2-C3 57°; N1-C2-C3-C4 178°, 5.20